Bonds broken and formed (computed, isolated molecules, 298.15 K, bond dissociation enthalpies in kJ/mol, ±2 kJ/mol)

[N-]=[N+]=NC(=O)c1ccc(-c2ccccc2)cc1 + Br (hydrogen bromide) → [N-]=[N+]=NC(=O)c1ccc(Br)cc1 + c1ccccc1 (benzene)
Broken: C-C in [N-]=[N+]=NC(=O)c1ccc(-c2ccccc2)cc1 495.8, Br-H in Br (hydrogen bromide) 364.7
Formed: C-Br in [N-]=[N+]=NC(=O)c1ccc(Br)cc1 343.0, C-H in c1ccccc1 (benzene) 471.0
ΔH = 860.5 - 814.0 = 46.5 kJ/mol

CCCCc1cccs1 + N (ammonia) → CCCN + Cc1cccs1 (2-methylthiophene)
Broken: C-C in CCCCc1cccs1 313.4, N-H in N (ammonia) 448.6
Formed: C-N in CCCN 357.3, C-H in Cc1cccs1 (2-methylthiophene) 364.0
ΔH = 762.0 - 721.3 = 40.7 kJ/mol

C#CCC=CC(=O)OC + O (water) → COC(=O)C=CO + C#CC (propyne)
Broken: C-C in C#CCC=CC(=O)OC 383.8, O-H in O (water) 496.4
Formed: C-O in COC(=O)C=CO 501.1, C-H in C#CC (propyne) 382.9
ΔH = 880.2 - 884.0 = -3.8 kJ/mol

Cc1nc(C(N)=O)c[nH]1 + F (hydrogen fluoride) → CF (fluoromethane) + NC(=O)c1c[nH]cn1
Broken: C-C in Cc1nc(C(N)=O)c[nH]1 462.8, F-H in F (hydrogen fluoride) 570.3
Formed: C-F in CF (fluoromethane) 461.5, C-H in NC(=O)c1c[nH]cn1 490.7
ΔH = 1033.1 - 952.2 = 80.9 kJ/mol

NC=CC=CCc1ccccc1 + ClCl (chlorine) → NCl + ClC=CC=CCc1ccccc1
Broken: N-C in NC=CC=CCc1ccccc1 431.7, Cl-Cl in ClCl (chlorine) 242.0
Formed: N-Cl in NCl 256.4, C-Cl in ClC=CC=CCc1ccccc1 403.5
ΔH = 673.7 - 659.9 = 13.8 kJ/mol

c1ccc(C2CCC(c3ccccc3)C2)cc1 + S (hydrogen sulfide) → SC1CCC(c2ccccc2)C1 + c1ccccc1 (benzene)
Broken: C-C in c1ccc(C2CCC(c3ccccc3)C2)cc1 414.7, S-H in S (hydrogen sulfide) 380.5
Formed: C-S in SC1CCC(c2ccccc2)C1 300.7, C-H in c1ccccc1 (benzene) 471.0
ΔH = 795.2 - 771.7 = 23.5 kJ/mol

CC(=O)OCC(=O)NCC(F)(F)F + C (methane) → CCOC(C)=O (ethyl acetate) + O=CNCC(F)(F)F
Broken: C-C in CC(=O)OCC(=O)NCC(F)(F)F 365.9, C-H in C (methane) 438.0
Formed: C-C in CCOC(C)=O (ethyl acetate) 377.3, C-H in O=CNCC(F)(F)F 398.2
ΔH = 803.9 - 775.5 = 28.4 kJ/mol